## Geometry of C=C[C@H](N/C=C/C(F)F)c1ccc(C#N)cc1, C13H12F2N2, calculated (isolated molecules, Å, at the energy minimum)

Rotational constants (GHz): 0.485, 0.304, 0.211

29
C13H12F2N2
H -1.1491 1.4593 2.9310
C -0.0780 2.0734 1.2352
C 0.5301 -0.7811 1.0314
H 1.4102 -0.4457 -3.5323
F -1.0123 4.0687 0.4334
C -0.3478 3.5026 1.4835
H 2.7807 -2.1382 1.8123
C 0.6658 -0.4984 -2.7515
F 0.8176 4.2058 1.6006
C 0.0792 -0.6432 -0.4125
C -0.6901 -0.4685 -3.0837
C 0.7265 -2.2343 1.3591
N -0.4391 -0.2189 1.9556
C -0.5638 1.1481 2.0738
H -0.1536 -2.8614 1.2651
H -2.7050 -0.4968 -2.3472
H 0.4977 1.8328 0.3530
H -0.9361 3.6799 2.3837
H 1.4924 -0.2635 1.1345
C -1.6586 -0.5281 -2.0812
C -1.0865 -0.3693 -4.4587
C -1.2704 -0.6146 -0.7517
N -1.4043 -0.2921 -5.5697
C 1.0405 -0.5864 -1.4199
H -2.0141 -0.6401 0.0318
C 1.8957 -2.7546 1.7242
H -0.5169 -0.7209 2.8235
H 2.0910 -0.6063 -1.1592
H 1.9985 -3.8084 1.9358